**Calculated bond strengths (isolated molecules, 298.15 K, from a machine-learned potential, ±0.02 eV)**

CCCNc1cccc(CO)c1

bond: radicals formed; bond dissociation enthalpy (eV)
C-C: [CH3] + [CH2]CNc1cccc(CO)c1; 3.898
C-C: [CH2]C + [CH2]Nc1cccc(CO)c1; 3.480
C-N: [CH2]CC + [NH]c1cccc(CO)c1; 3.180
C-N: CCC[NH] + OCc1c[c]ccc1; 4.358
C-C: CCCNc1c[c]ccc1 + [CH2]O; 4.296
C-O: [CH2]c1cccc(NCCC)c1 + [OH]; 3.537
C-H: [CH2]CCNc1cccc(CO)c1 + [H]; 4.404
C-H: C[CH]CNc1cccc(CO)c1 + [H]; 4.310
C-H: CC[CH]Nc1cccc(CO)c1 + [H]; 3.946
N-H: CCC[N]c1cccc(CO)c1 + [H]; 3.843
C-H: CCCNc1[c]ccc(CO)c1 + [H]; 4.898
C-H: CCCNc1c[c]cc(CO)c1 + [H]; 4.871
C-H: CCCNc1cc[c]c(CO)c1 + [H]; 4.934
C-H: CCCNc1cccc([CH]O)c1 + [H]; 3.656
O-H: CCCNc1cccc(C[O])c1 + [H]; 4.543
C-H: CCCNc1[c]c(CO)ccc1 + [H]; 4.917

ON=C(S)Cc1ccccc1

N-O: [OH] + [N]=C(S)Cc1ccccc1; 2.735
C-S: ON=[C]Cc1ccccc1 + [SH]; 3.692
C-C: ON=[C]S + [CH2]c1ccccc1; 3.735
C-C: [CH2]C(S)=NO + [c]1ccccc1; 4.000
O-H: [O]N=C(S)Cc1ccccc1 + [H]; 3.801
S-H: ON=C([S])Cc1ccccc1 + [H]; 3.630
C-H: ON=C(S)[CH]c1ccccc1 + [H]; 3.672
C-H: ON=C(S)Cc1[c]cccc1 + [H]; 4.894
C-H: ON=C(S)Cc1c[c]ccc1 + [H]; 4.885
C-H: ON=C(S)Cc1cc[c]cc1 + [H]; 4.897